Distorted molecules, calculated positions (Å) and forces (eV/Å, ±0.009). Atoms in the order of the SMILES, hydrogens last

NC(=O)CO[SiH2]c1ccc(Cl)cc1:

Energy above the relaxed shape: 7.985 eV

atom,x (Å),y (Å),z (Å),Fx (eV/Å),Fy (eV/Å),Fz (eV/Å)
N1,-3.730,-1.533,-0.180,-2.067,-11.885,-1.817
C2,-2.703,-2.361,0.269,-0.200,11.926,-0.234
O3,-2.532,-3.442,0.077,0.816,-10.165,-0.980
C4,-1.513,-1.465,0.751,0.305,2.016,4.555
O5,-1.822,0.088,0.951,-0.178,-4.280,-1.788
Si6,-0.575,1.085,1.223,-0.886,0.242,3.880
C7,0.941,1.146,0.219,-12.876,1.955,-5.880
C8,1.987,0.861,0.787,11.842,-3.797,2.693
C9,3.101,0.774,-0.091,2.716,0.119,-1.353
C10,3.169,0.988,-1.624,-11.795,0.425,15.081
Cl11,4.347,0.805,-2.380,13.702,-1.793,-8.861
C12,1.923,1.101,-1.997,-8.656,1.968,-4.826
C13,0.638,1.238,-1.234,10.649,-1.678,4.364
H14,-3.665,-0.689,-0.010,0.572,10.228,2.211
H15,-4.657,-1.961,-0.425,1.717,0.810,0.385
H16,-0.562,-1.552,0.277,0.140,-0.175,-1.532
H17,-1.141,-1.794,1.828,-1.372,0.381,-1.737
H18,-0.301,0.822,2.850,0.327,0.255,-2.103
H19,-1.386,2.263,1.236,-0.085,1.173,-0.233
H20,2.174,0.396,1.810,-0.621,1.317,-1.169
H21,4.088,0.501,0.297,-0.270,0.028,0.150
H22,1.683,1.225,-3.118,0.739,-0.362,1.405
H23,-0.241,1.533,-1.523,-4.520,1.292,-2.209

CC(=O)CCOCC(N)=O:

Energy above the relaxed shape: 1.118 eV

atom,x (Å),y (Å),z (Å),Fx (eV/Å),Fy (eV/Å),Fz (eV/Å)
C1,2.740,-1.694,0.116,4.233,-1.941,2.838
C2,1.762,-0.665,-0.028,-2.294,-3.357,-3.141
O3,1.742,0.254,0.676,-0.480,4.456,2.693
C4,0.699,-0.953,-1.124,1.346,-1.975,-0.967
C5,-0.461,-0.067,-1.109,-2.503,0.153,0.735
O6,-1.236,-0.362,0.127,1.811,0.105,-1.386
C7,-2.299,0.500,0.330,-2.727,-1.320,-0.410
C8,-2.073,1.845,0.955,3.556,-2.512,-0.523
N9,-0.799,1.992,1.349,2.754,-1.118,0.100
O10,-2.887,2.675,1.071,-3.418,2.679,0.306
H11,3.586,-1.296,0.892,-2.035,-1.058,-1.809
H12,3.261,-1.945,-0.791,0.103,0.049,-0.587
H13,2.388,-2.698,0.508,-0.080,1.344,-0.336
H14,1.249,-0.914,-2.132,-0.803,0.036,1.300
H15,0.327,-2.036,-1.036,0.743,1.405,0.029
H16,-0.173,0.965,-1.075,0.146,0.667,-0.099
H17,-1.152,-0.235,-1.973,0.610,0.132,0.577
H18,-2.985,-0.086,0.973,0.292,0.555,0.111
H19,-2.936,0.617,-0.576,0.604,0.249,0.164
H20,-0.027,1.280,1.171,-1.748,1.300,0.328
H21,-0.510,2.875,1.721,-0.110,0.147,0.079

N#CCCc1cccc(Cl)c1:

Energy above the relaxed shape: 8.207 eV

atom,x (Å),y (Å),z (Å),Fx (eV/Å),Fy (eV/Å),Fz (eV/Å)
N1,-3.233,0.263,1.556,5.909,-9.809,-5.573
C2,-2.575,-0.823,0.936,-6.853,10.652,6.215
C3,-1.827,-1.792,0.219,6.065,6.404,3.064
C4,-0.875,-1.168,-0.793,-3.837,2.071,-3.692
C5,0.090,-0.015,-0.428,-2.972,-7.507,-1.394
C6,-0.206,1.194,-0.231,-5.651,11.098,-1.864
C7,0.677,2.347,-0.016,4.848,-12.690,-0.489
C8,2.031,1.721,0.279,-1.294,6.374,2.011
C9,2.268,0.367,0.162,6.363,5.063,2.243
Cl10,4.047,-0.173,0.621,-2.664,0.484,-0.755
C11,1.337,-0.369,-0.276,3.789,-10.426,-0.733
H12,-1.081,-2.179,0.875,0.431,-0.435,1.607
H13,-2.296,-2.568,0.017,-4.625,-6.604,-2.981
H14,-0.417,-2.045,-1.251,0.476,0.600,-0.310
H15,-1.735,-0.687,-1.579,2.710,-1.162,1.346
H16,-1.326,1.604,-0.626,2.687,-1.490,1.610
H17,0.202,3.136,0.208,-2.183,6.378,1.477
H18,2.706,2.504,0.844,-0.675,-2.082,-1.537
H19,1.882,-1.565,-0.329,-2.525,3.080,-0.244